## Computed conformers (gas phase, atoms numbered as in the SMILES, hydrogens last, ±0.4 kJ/mol)

### F[C@@H]1CCC[C@@H](Cc2cncc3nnncc23)[C@H]1Br

| conformer | shape | relative energy (kJ/mol) |
| --- | --- | --- |
| 1 | C5-C6-C7-C8 -174°; C6-C7-C8-C9 -103°; F1 on C2 axial; C7 on C6 equatorial; Br19 on C18 axial | 0.0 |
| 2 | C5-C6-C7-C8 -178°; C6-C7-C8-C9 63°; F1 on C2 axial; C7 on C6 equatorial; Br19 on C18 axial | 3.1 |
| 3 | C5-C6-C7-C8 -62°; C6-C7-C8-C9 -82°; F1 on C2 axial; C7 on C6 equatorial; Br19 on C18 axial | 4.0 |
| 4 | C5-C6-C7-C8 -70°; C6-C7-C8-C9 104°; F1 on C2 equatorial; C7 on C6 axial; Br19 on C18 equatorial | 10.9 |
| 5 | C5-C6-C7-C8 -66°; C6-C7-C8-C9 -71°; F1 on C2 equatorial; C7 on C6 axial; Br19 on C18 equatorial | 17.7 |

### F[C@@H]1CCC[C@H](Cc2cncc3nnncc23)[C@@H]1Br

| conformer | shape | relative energy (kJ/mol) |
| --- | --- | --- |
| 1 | C5-C6-C7-C8 173°; C6-C7-C8-C9 102°; F1 on C2 equatorial; C7 on C6 equatorial; Br19 on C18 axial | 0.0 |
| 2 | C5-C6-C7-C8 176°; C6-C7-C8-C9 -65°; F1 on C2 equatorial; C7 on C6 equatorial; Br19 on C18 axial | 3.1 |
| 3 | C5-C6-C7-C8 63°; C6-C7-C8-C9 -104°; F1 on C2 equatorial; C7 on C6 equatorial; Br19 on C18 axial | 3.4 |
| 4 | C5-C6-C7-C8 73°; C6-C7-C8-C9 -104°; F1 on C2 axial; C7 on C6 axial; Br19 on C18 equatorial | 3.7 |
| 5 | C5-C6-C7-C8 60°; C6-C7-C8-C9 81°; F1 on C2 equatorial; C7 on C6 equatorial; Br19 on C18 axial | 4.2 |

### F[C@@H]1CCC[C@H](Cc2cncc3nnncc23)[C@H]1Br

| conformer | shape | relative energy (kJ/mol) |
| --- | --- | --- |
| 1 | C5-C6-C7-C8 69°; C6-C7-C8-C9 -104°; F1 on C2 equatorial; C7 on C6 equatorial; Br19 on C18 equatorial | 0.0 |
| 2 | C5-C6-C7-C8 173°; C6-C7-C8-C9 104°; F1 on C2 axial; C7 on C6 axial; Br19 on C18 axial | 5.0 |
| 3 | C5-C6-C7-C8 66°; C6-C7-C8-C9 80°; F1 on C2 equatorial; C7 on C6 equatorial; Br19 on C18 equatorial | 5.5 |
| 4 | C5-C6-C7-C8 64°; C6-C7-C8-C9 -104°; F1 on C2 axial; C7 on C6 axial; Br19 on C18 axial | 7.0 |
| 5 | C5-C6-C7-C8 172°; C6-C7-C8-C9 -64°; F1 on C2 axial; C7 on C6 axial; Br19 on C18 axial | 8.0 |